Reaction enthalpies from bond strengths, computed (isolated molecules, 298.15 K, bond dissociation enthalpies in kcal/mol, machine-learned potential, ±0.6 kcal/mol):

Nc1cc(-c2ccccc2)n[nH]1 + Br -> Brc1cc(-c2ccccc2)n[nH]1 + N; broken C-N in Nc1cc(-c2ccccc2)n[nH]1 108.9, Br-H in Br 87.2; formed C-Br in Brc1cc(-c2ccccc2)n[nH]1 86.0, N-H in N 107.2; ΔH 196.1 - 193.2 = 2.9 kcal/mol

CC(C)c1cccc(Cc2ccccc2)c1 + ClCl -> Cl + CC(C)c1cccc(C(Cl)c2ccccc2)c1; broken H-C in CC(C)c1cccc(Cc2ccccc2)c1 82.9, Cl-Cl in ClCl 57.8; formed H-Cl in Cl 103.0, C-Cl in CC(C)c1cccc(C(Cl)c2ccccc2)c1 66.0; ΔH 140.7 - 169.0 = -28.3 kcal/mol

CC(C)(C)CC=CC(=O)CC(N)=O + [H][H] -> CC(N)=O + CC(C)(C)CC=CC=O; broken C-C in CC(C)(C)CC=CC(=O)CC(N)=O 81.8, H-H in [H][H] 104.1; formed C-H in CC(N)=O 98.5, C-H in CC(C)(C)CC=CC=O 90.3; ΔH 185.9 - 188.8 = -2.9 kcal/mol

CC(=O)c1ccc(N(C)C)nc1 + ClCl -> Cl + CC(=O)c1ccc(N(C)CCl)nc1; broken H-C in CC(=O)c1ccc(N(C)C)nc1 90.7, Cl-Cl in ClCl 57.8; formed H-Cl in Cl 103.0, C-Cl in CC(=O)c1ccc(N(C)CCl)nc1 77.8; ΔH 148.5 - 180.8 = -32.3 kcal/mol